**Isomers, computed (gas phase, 298.15 K)**

**C9H8ClN5O2S (±0.8 kcal/mol)**

{"isomer": "CCOc1ncncc1C(=O)Nc1nsc(Cl)n1", "delta_h_relative_to_the_lowest_isomer_listed_kcal_per_mol": 0.0}
{"isomer": "CSc1c(N)ncc(OC(=O)c2ncn[nH]2)c1Cl", "delta_h_relative_to_the_lowest_isomer_listed_kcal_per_mol": 6.5}
{"isomer": "O=C(OC1(Cl)CCCC1)c1nnnc2nnsc12", "delta_h_relative_to_the_lowest_isomer_listed_kcal_per_mol": 63.4}

**C8H16O (±0.19 kcal/mol)**

{"isomer": "CC[C@H]1CO[C@@H](CC)C1", "delta_h_relative_to_the_lowest_isomer_listed_kcal_per_mol": 0.0}
{"isomer": "CC[C@H]1CO[C@H](CC)C1", "delta_h_relative_to_the_lowest_isomer_listed_kcal_per_mol": 0.0}

**C9H14O2 (±0.2 kcal/mol)**

{"isomer": "C=CC[C@H](C=C)O/C=C\\OC", "delta_h_relative_to_the_lowest_isomer_listed_kcal_per_mol": 0.0}
{"isomer": "C=CC[C@H](C=C)O/C=C/OC", "delta_h_relative_to_the_lowest_isomer_listed_kcal_per_mol": 0.5}

**C5H11BrOS (±0.18 kcal/mol)**

{"isomer": "CC[C@H](Br)C[S@](C)=O", "delta_h_relative_to_the_lowest_isomer_listed_kcal_per_mol": 0.0}
{"isomer": "CC[C@H](Br)C[S@@](C)=O", "delta_h_relative_to_the_lowest_isomer_listed_kcal_per_mol": 0.0}

**C8H12ClOP (±0.5 kcal/mol)**

{"isomer": "C=C/C=C(\\CCl)C(=O)P(C)C", "delta_h_relative_to_the_lowest_isomer_listed_kcal_per_mol": 0.0}
{"isomer": "C=C/C=C(/C(=O)CCl)P(C)C", "delta_h_relative_to_the_lowest_isomer_listed_kcal_per_mol": 1.7}

**C9H13NO4 (±0.2 kcal/mol)**

{"isomer": "C=C[C@H](NC(C)=O)O/C=C\\CC(=O)O", "delta_h_relative_to_the_lowest_isomer_listed_kcal_per_mol": 0.0}
{"isomer": "C=C[C@H](NC(C)=O)O/C=C/CC(=O)O", "delta_h_relative_to_the_lowest_isomer_listed_kcal_per_mol": 1.0}

**C3H7NOS (±0.16 kcal/mol)**

{"isomer": "CC/C(S)=N/O", "delta_h_relative_to_the_lowest_isomer_listed_kcal_per_mol": 0.0}
{"isomer": "CC/C(S)=N\\O", "delta_h_relative_to_the_lowest_isomer_listed_kcal_per_mol": 3.2}

**C12H13N (±0.2 kcal/mol)**

{"isomer": "C#CC[C@H]1N[C@@H]1c1ccc(C)cc1", "delta_h_relative_to_the_lowest_isomer_listed_kcal_per_mol": 0.0}
{"isomer": "C#CC[C@H]1N[C@H]1c1ccc(C)cc1", "delta_h_relative_to_the_lowest_isomer_listed_kcal_per_mol": 0.7}